Electron affinities of radicals, calculated (isolated molecules, 298.15 K, ±2 kJ/mol)

radical	anion	electron affinity (kJ/mol)
C[Si](C)(C)N(O)C1=C(N)[N]C=C1F	C[Si](C)(C)N(O)c1c(F)c[n-]c1N	184.2